# Acidities, computed (isolated molecules, 298.15 K, ±0.6 kcal/mol)

## Cn1ccc(C(N)=O)n1

ion formed: atom, deprotonation enthalpy (kcal/mol)
Cn1ccc(C([NH-])=O)n1: N, 365.0

## NC(=O)c1ccncc1-c1ccccc1

[NH-]C(=O)c1ccncc1-c1ccccc1: N, 348.9

## C=CC(C=O)SC=Cc1ccc([N+](=O)[O-])cc1

C=C[C-](C=O)SC=Cc1ccc([N+](=O)[O-])cc1: C, 328.8

## COC(=O)C1CN(C(=O)O)CCO1

COC(=O)C1CN(C(=O)[O-])CCO1: O, 338.7
COC(=O)[C-]1CN(C(=O)O)CCO1: C, 363.3

## C[Si](C)(C)C(NC(F)F)C(=O)O

C[Si](C)(C)C(NC(F)F)C(=O)[O-]: O, 332.0
C[Si](C)(C)C([N-]C(F)F)C(=O)O: N, 343.0
C[Si](C)(C)[C-](NC(F)F)C(=O)O: C, 349.4

## CC(=O)NC=CN(C)Cc1ccc(C)cc1

CC(=O)[N-]C=CN(C)Cc1ccc(C)cc1: N, 355.4
[CH2-]C(=O)NC=CN(C)Cc1ccc(C)cc1: C, 369.8